# Computed geometry (isolated molecules, Å, at the energy minimum)

21
C9H9ClO2
H 0.61 -4.04 1.03
C 0.30 -1.90 0.54
C -0.64 -1.03 -0.30
Cl 1.31 4.66 -0.15
O -1.09 -3.78 0.00
C 0.87 0.82 -1.10
H -0.76 3.37 1.29
C -0.18 0.41 -0.27
C -0.77 1.33 0.59
C -0.09 -3.35 0.53
H -2.23 -2.01 0.10
H 1.32 0.11 -1.78
C -0.31 2.65 0.63
H -0.61 -1.39 -1.33
H 0.30 -1.56 1.58
C 0.74 3.03 -0.19
H -1.59 1.02 1.21
H 2.14 2.44 -1.70
C 1.33 2.12 -1.06
H 1.33 -1.82 0.19
O -1.96 -1.10 0.21

Structure: O=CC[C@@H](O)c1ccc(Cl)cc1

22
C6H11N3OS
H -2.41 0.59 -2.60
H 0.63 -1.22 -1.45
N -2.15 0.45 0.85
H 2.31 0.34 2.49
O 1.07 -0.08 0.22
C -1.44 1.14 -0.10
C 0.13 -0.68 -0.63
C -1.79 -0.19 -2.17
H -0.13 1.12 -1.73
H -0.49 -1.40 -0.08
C 2.83 -0.30 1.79
H -1.30 -0.73 -2.97
N -2.68 1.24 1.73
C 1.85 -1.04 0.91
S -2.28 2.80 1.34
H 1.19 -1.67 1.52
H 3.49 0.32 1.18
H -2.45 -0.88 -1.64
C -0.76 0.41 -1.21
H 2.37 -1.68 0.20
H 3.44 -1.01 2.35
N -1.41 2.46 0.02

Structure: CCOC[C@@H](C)c1nnsn1

27
C12H11N3O
H 1.92 1.75 2.89
O 0.03 0.98 2.51
C 1.17 0.36 -0.93
N 0.39 -0.64 -1.31
C 0.20 0.51 1.27
C -0.65 -0.56 0.89
C -3.03 -3.64 -0.36
N -1.31 -2.12 -0.81
H 0.59 2.29 3.94
H 0.73 2.92 2.28
C -1.62 -1.13 1.72
H 2.45 0.07 -2.58
C 1.11 0.97 0.35
C -0.51 -1.10 -0.41
H 2.99 1.32 -1.46
H -4.38 -5.34 -1.03
H 1.79 1.78 0.57
C 2.12 0.90 -1.95
N -2.39 -2.12 1.33
H 2.12 2.34 -3.57
H -1.77 -0.76 2.73
H 0.57 1.53 -3.32
C 1.44 1.96 -2.82
C -2.18 -2.57 0.06
C -3.75 -4.55 -0.71
H 1.10 2.80 -2.21
C 0.88 2.05 2.92

Structure: C#Cc1ncc2c(OC)cc(CC)nc2n1

19
C5H10N2OSi
N -0.34 -2.33 2.63
N -1.49 -1.82 2.64
C -1.15 1.38 -0.92
C 0.76 -0.88 -1.77
Si 0.25 0.27 -0.40
H -0.83 2.03 -1.74
H -2.01 0.81 -1.26
H 1.43 1.89 1.05
H -0.09 -1.47 -2.13
H 2.49 0.56 0.60
H -2.51 -0.31 1.51
H 2.14 1.84 -0.57
O 0.41 -1.68 1.59
C 1.71 1.23 0.23
C -1.60 -0.86 1.66
H 1.53 -1.58 -1.43
H -1.47 2.02 -0.09
H 1.16 -0.32 -2.61
C -0.40 -0.78 1.02

Structure: C[Si](C)(C)c1cnno1